Conformers of O=C[C@]1(O)CCN[C@H](Cl)[C@H]1C(F)F (computed, gas phase, atoms numbered as in the SMILES, hydrogens last, machine-learned potential, ±0.1 kcal/mol):

{"conformer": "1", "shape": "O1-C2-C3-O4 5°; C2-C3-O4-H15 -1°; C8-C10-C11-F12 -177°; hydrogen bond O4-H···O1 2.01 Å", "energy_above_the_lowest_kcal_per_mol": 0.00}
{"conformer": "2", "shape": "O1-C2-C3-O4 -4°; C2-C3-O4-H15 3°; C8-C10-C11-F12 -63°; C2 on C3 axial; O4 on C3 equatorial; Cl9 on C8 axial; C11 on C10 axial; hydrogen bond O4-H···O1 1.94 Å", "energy_above_the_lowest_kcal_per_mol": 2.20}
{"conformer": "3", "shape": "O1-C2-C3-O4 177°; C2-C3-O4-H15 80°; C8-C10-C11-F12 171°; C2 on C3 equatorial; O4 on C3 axial; Cl9 on C8 equatorial; C11 on C10 equatorial", "energy_above_the_lowest_kcal_per_mol": 2.41}
{"conformer": "4", "shape": "O1-C2-C3-O4 103°; C2-C3-O4-H15 -67°; C8-C10-C11-F12 -62°; C2 on C3 axial; O4 on C3 equatorial; Cl9 on C8 axial; C11 on C10 axial", "energy_above_the_lowest_kcal_per_mol": 3.78}
{"conformer": "5", "shape": "O1-C2-C3-O4 5°; C2-C3-O4-H15 -8°; C8-C10-C11-F12 -95°; C2 on C3 equatorial; O4 on C3 axial; Cl9 on C8 equatorial; C11 on C10 equatorial; hydrogen bond O4-H···O1 2.04 Å", "energy_above_the_lowest_kcal_per_mol": 4.48}